# Isomers, computed (gas phase, 298.15 K)

## C10H16O2S (±1 kJ/mol)

isomer,ΔH relative to the lowest isomer listed (kJ/mol)
C=C[C@H](S/C=C\C(C)C)C(=O)OC,2
C=C[C@H](S/C=C/C(C)C)C(=O)OC,0

## C10H15ClO2 (±1 kJ/mol)

isomer,ΔH relative to the lowest isomer listed (kJ/mol)
C=C[C@@H](CC(=O)O)C[C@H](C=C)CCl,0
C=C[C@H](CCl)C[C@H](C=C)CC(=O)O,1

## C6H6Cl2O (±0.8 kJ/mol)

isomer,ΔH relative to the lowest isomer listed (kJ/mol)
C=C/C=C(\CCl)C(=O)Cl,0
C=C/C=C(/CCl)C(=O)Cl,9

## C5H9F3N2O (±0.9 kJ/mol)

isomer,ΔH relative to the lowest isomer listed (kJ/mol)
CO/C(CN)=N/CC(F)(F)F,0
CO/C(CN)=N\CC(F)(F)F,8

## C12H16N2O2S (±1.1 kJ/mol)

isomer,ΔH relative to the lowest isomer listed (kJ/mol)
CC(C)c1nccn1C#C[C@H]1CS[C@](C)(O)O1,6
CC(C)c1nccn1C#C[C@H]1CS[C@@](C)(O)O1,0

## C9H13NO (±2 kJ/mol)

isomer,ΔH relative to the lowest isomer listed (kJ/mol)
N#CC[C@H]1C=CCC[C@@H]1CO,99
COc1ccnc(C(C)C)c1,62
COCc1cccc(CN)c1,101
Cc1ccc([C@](C)(N)O)cc1,0
CC(=O)c1c[nH]c(C(C)C)c1,22
NCCOCc1ccccc1,93

## C5H7F3O (±0.8 kJ/mol)

isomer,ΔH relative to the lowest isomer listed (kJ/mol)
CO/C=C\CC(F)(F)F,5
CO/C=C/CC(F)(F)F,0

## C14H21BN2O2S2 (±1.3 kJ/mol)

isomer,ΔH relative to the lowest isomer listed (kJ/mol)
OB(O)N1CS[C@H]2CCC[C@@H]2[C@H]1SCNc1ccccc1,4
OB(O)N1CS[C@H]2CCC[C@H]2[C@H]1SCNc1ccccc1,8
OB(O)N1CS[C@H]2CCC[C@H]2[C@@H]1SCNc1ccccc1,11
OB(O)N1CS[C@H]2CCC[C@@H]2[C@@H]1SCNc1ccccc1,0